Electron affinities of radicals, calculated (isolated molecules, 298.15 K, from a machine-learned potential, ±0.5 kcal/mol)

radical: anion | electron affinity (kcal/mol)
[CH2]S(=O)c1cccc(CC)c1: [CH2-]S(=O)c1cccc(CC)c1 | 45.5